Proton affinities (computed, gas phase, 298.15 K, ±2 kJ/mol):

**CS(=O)(=O)c1cc(CN)n[nH]1**

ion formed: atom, proton affinity (kJ/mol)
- CS(=O)(=O)c1cc(C[NH3+])n[nH]1: N, 918.8
- CS(=O)(=O)c1cc(CN)[nH+][nH]1: N, 904.8
- CS(=O)(=[OH+])c1cc(CN)n[nH]1: O, 805.0

**CS(=O)(=O)c1cc(CO)[nH]n1**

- CS(=O)(=O)c1cc(CO)[nH][nH+]1: N, 889.6
- CS(=O)(=[OH+])c1cc(CO)[nH]n1: O, 849.5
- CS(=O)(=O)c1cc(C[OH2+])[nH]n1: O, 741.2

**CS(=O)(=O)c1cc(CO)n[nH]1**

- CS(=O)(=O)c1cc(CO)[nH+][nH]1: N, 889.7
- CS(=O)(=O)c1cc(C[OH2+])n[nH]1: O, 807.8
- CS(=O)(=[OH+])c1cc(CO)n[nH]1: O, 800.6

**CS(=O)(=O)c1cc(O)[nH]n1**

- CS(=O)(=O)c1cc(O)[nH][nH+]1: N, 876.2
- CS(=O)(=[OH+])c1cc(O)[nH]n1: O, 838.8
- CS(=O)(=O)c1cc([OH2+])[nH]n1: O, 647.3

**CS(=O)(=O)c1cc(S)[nH]n1**

- CS(=O)(=O)c1cc(S)[nH][nH+]1: N, 861.0
- CS(=O)(=[OH+])c1cc(S)[nH]n1: O, 828.0
- CS(=O)(=O)c1cc([SH2+])[nH]n1: S, 705.6

**CSc1cc(C#N)[nH]n1**

- CSc1cc(C#N)[nH][nH+]1: N, 853.4
- C[SH+]c1cc(C#N)[nH]n1: S, 797.2
- CSc1cc(C#[NH+])[nH]n1: N, 780.1